A relaxed molecule: computed positions (Å); atoms in no particular order

Positions:
H1 0.570 -1.596 -0.626
C2 -0.503 0.231 -0.161
F3 -1.399 -1.881 -0.578
F4 -0.375 -0.867 -2.216
H5 -0.604 0.905 1.967
H6 0.476 -0.538 1.669
C7 0.698 1.058 0.177
H8 -1.398 0.768 -0.441
Cl9 2.302 0.529 -0.290
H10 0.602 2.129 0.107
C11 -0.021 0.331 1.264
C12 -0.348 -1.067 -0.873

Bonds of each atom but hydrogen, with their lengths:
C2: C7 1.497, H8 1.081, C11 1.508, C12 1.489
F3: C12 1.362
F4: C12 1.358
C7: C2 1.497, Cl9 1.752, H10 1.078, C11 1.492
Cl9: C7 1.752
C11: C2 1.508, H5 1.079, H6 1.080, C7 1.492
C12: H1 1.088, C2 1.489, F3 1.362, F4 1.358

SMILES: FC(F)[C@H]1C[C@H]1Cl

Atoms in the order of the SMILES: F3, C12, F4, C2, C11, C7, Cl9